## Isomers of C7H14OS (computed, isolated molecules, 298.15 K, machine-learned potential, ±0.018 eV)

isomer	relative enthalpy (eV)
CC(C)[C@@H]1C[C@H]1[S@](C)=O	1.508
COC[C@@H]1CC[C@H]1SC	1.506
CO[C@@H]1CC[C@@H](SC)C1	0.679
COC[C@@H]1CC[C@@H](S)C1	0.657
C[C@@H]1CC[C@H]([S@@](C)=O)C1	0.657
C[S@@](=O)C1CCCCC1	0.561
OCC[C@@H]1CC[C@H](S)C1	0.290
OC[C@H]1CC[C@H](S)CC1	0.000